Reaction enthalpies from bond strengths, computed (isolated molecules, 298.15 K, bond dissociation enthalpies in kJ/mol, ±2 kJ/mol):

C=C(C)C(CO)CCOC + N → C=C(C)C(N)CO + CCOC; broken C-C in C=C(C)C(CO)CCOC 328, N-H in N 449; formed C-N in C=C(C)C(N)CO 321, C-H in CCOC 429; ΔH 777 - 750 = 27 kJ/mol